Calculated bond dissociation enthalpy by substituent (gas phase, 298.15 K, ±0.02 eV)

substituent	molecule	product	bond dissociation enthalpy (eV)
fluoro	CCc1cccc2ccc(F)cc12	CCc1cccc2ccc(F)[c]c12 + [H]	4.970
ethynyl	C#Cc1ccc2cccc(CC)c2c1	C#Cc1[c]c2c(CC)cccc2cc1 + [H]	4.902
H	1-ethylnaphthalene, CCc1cccc2ccccc12	CCc1cccc2ccc[c]c12 + [H]	4.845
vinyl	C=Cc1ccc2cccc(CC)c2c1	C=Cc1[c]c2c(CC)cccc2cc1 + [H]	4.863
hydroxy	CCc1cccc2ccc(O)cc12	CCc1cccc2ccc(O)[c]c12 + [H]	4.891
chloro	CCc1cccc2ccc(Cl)cc12	CCc1cccc2ccc(Cl)[c]c12 + [H]	4.925
ethyl	CCc1ccc2cccc(CC)c2c1	CCc1[c]c2c(CC)cccc2cc1 + [H]	4.844
isopropyl	CCc1cccc2ccc(C(C)C)cc12	CCc1cccc2ccc(C(C)C)[c]c12 + [H]	4.834
methylsulfonyl	CCc1cccc2ccc(S(C)(=O)=O)cc12	CCc1cccc2ccc(S(C)(=O)=O)[c]c12 + [H]	4.926
amino	CCc1cccc2ccc(N)cc12	CCc1cccc2ccc(N)[c]c12 + [H]	4.886
carbamoyl	CCc1cccc2ccc(C(N)=O)cc12	CCc1cccc2ccc(C(N)=O)[c]c12 + [H]	4.768
cyano	CCc1cccc2ccc(C#N)cc12	CCc1cccc2ccc(C#N)[c]c12 + [H]	4.922